Conformers (computed, isolated molecules, atoms numbered as in the SMILES, hydrogens last, ±0.4 kJ/mol)

**CS[C@]12NCNC[C@]1(OCO)[C@@H](NC(C)=O)N[C@H](F)O2**

conformer: shape, ΔE (kJ/mol)
1: C1-S2-C3-N4 -63°; C7-C8-O9-C10 -41°; C8-O9-C10-O11 102°; O9-C10-O11-H32 69°; C8-C12-N13-C14 -93°; hydrogen bond N6-H···O11 2.18 Å, 0.00
2: C1-S2-C3-N4 -66°; C7-C8-O9-C10 -13°; C8-O9-C10-O11 90°; O9-C10-O11-H32 -70°; C8-C12-N13-C14 -166°; hydrogen bond O11-H···N6 1.87 Å, 4.21
3: C1-S2-C3-N4 -64°; C7-C8-O9-C10 52°; C8-O9-C10-O11 -75°; O9-C10-O11-H32 80°; C8-C12-N13-C14 -163°; hydrogen bond O11-H···N6 1.93 Å, 7.01
4: C1-S2-C3-N4 -60°; C7-C8-O9-C10 -34°; C8-O9-C10-O11 94°; O9-C10-O11-H32 58°; C8-C12-N13-C14 -94°; hydrogen bond N6-H···O11 2.14 Å, 10.94
5: C1-S2-C3-N4 -60°; C7-C8-O9-C10 -61°; C8-O9-C10-O11 -98°; O9-C10-O11-H32 -70°; C8-C12-N13-C14 -106°; hydrogen bond N13-H···O11 2.05 Å, 12.39

**CS[C@]12NCNC[C@]1(OCO)[C@@H](NC(C)=O)N[C@@H](F)O2**

1: C1-S2-C3-N4 -58°; C7-C8-O9-C10 116°; C8-O9-C10-O11 -81°; O9-C10-O11-H32 80°; C8-C12-N13-C14 -142°; S2 on C3 axial; O20 on C3 equatorial; O9 on C8 axial; C12 on C8 equatorial; S2 on C3 axial; N4 on C3 equatorial; C7 on C8 equatorial; O9 on C8 axial; N13 on C12 equatorial; F19 on C18 equatorial; hydrogen bond O11-H···N4 1.96 Å, 0.00
2: C1-S2-C3-N4 -67°; C7-C8-O9-C10 -29°; C8-O9-C10-O11 97°; O9-C10-O11-H32 -60°; C8-C12-N13-C14 -90°; hydrogen bond O11-H···N6 1.87 Å, 3.97
3: C1-S2-C3-N4 -54°; C7-C8-O9-C10 -67°; C8-O9-C10-O11 -89°; O9-C10-O11-H32 -41°; C8-C12-N13-C14 -103°; hydrogen bond N13-H···O11 1.96 Å, 4.59
4: C1-S2-C3-N4 -56°; C7-C8-O9-C10 100°; C8-O9-C10-O11 174°; O9-C10-O11-H32 -76°; C8-C12-N13-C14 -134°; S2 on C3 axial; O20 on C3 equatorial; O9 on C8 axial; C12 on C8 equatorial; S2 on C3 axial; N4 on C3 equatorial; C7 on C8 equatorial; O9 on C8 axial; N13 on C12 equatorial; F19 on C18 equatorial, 23.86
5: C1-S2-C3-N4 -67°; C7-C8-O9-C10 172°; C8-O9-C10-O11 84°; O9-C10-O11-H32 -80°; C8-C12-N13-C14 -133°; hydrogen bond O11-H···N17 2.00 Å, 27.64

**C=C[C@H](CCO)OC/C=C/CC#N**

1: C1-C2-C3-C4 -119°; C2-C3-C4-C5 178°; C3-C4-C5-O6 72°; C4-C5-O6-H22 -36°; C2-C3-O7-C8 -71°; hydrogen bond O6-H···O7 1.95 Å, 0.00
2: C1-C2-C3-C4 -118°; C2-C3-C4-C5 -179°; C3-C4-C5-O6 74°; C4-C5-O6-H22 -45°; C2-C3-O7-C8 -70°; hydrogen bond O6-H···O7 1.98 Å, 4.46
3: C1-C2-C3-C4 111°; C2-C3-C4-C5 -71°; C3-C4-C5-O6 -75°; C4-C5-O6-H22 52°; C2-C3-O7-C8 -82°; hydrogen bond O6-H···O7 1.99 Å, 5.38
4: C1-C2-C3-C4 -119°; C2-C3-C4-C5 63°; C3-C4-C5-O6 -77°; C4-C5-O6-H22 65°; C2-C3-O7-C8 -70°, 5.76
5: C1-C2-C3-C4 108°; C2-C3-C4-C5 -68°; C3-C4-C5-O6 -74°; C4-C5-O6-H22 47°; C2-C3-O7-C8 -79°; hydrogen bond O6-H···O7 2.00 Å, 9.75

**C=C[C@H](CCO)OC/C=C\CC#N**

1: C1-C2-C3-C4 -120°; C2-C3-C4-C5 176°; C3-C4-C5-O6 -64°; C4-C5-O6-H22 115°; C2-C3-O7-C8 -72°; hydrogen bond O6-H···N13 2.04 Å, 0.00
2: C1-C2-C3-C4 -115°; C2-C3-C4-C5 179°; C3-C4-C5-O6 70°; C4-C5-O6-H22 -50°; C2-C3-O7-C8 -60°; hydrogen bond O6-H···O7 1.94 Å, 1.73
3: C1-C2-C3-C4 -118°; C2-C3-C4-C5 178°; C3-C4-C5-O6 73°; C4-C5-O6-H22 -38°; C2-C3-O7-C8 -71°; hydrogen bond O6-H···O7 1.94 Å, 5.17
4: C1-C2-C3-C4 -111°; C2-C3-C4-C5 66°; C3-C4-C5-O6 62°; C4-C5-O6-H22 -175°; C2-C3-O7-C8 -68°, 7.92
5: C1-C2-C3-C4 -118°; C2-C3-C4-C5 -68°; C3-C4-C5-O6 -170°; C4-C5-O6-H22 70°; C2-C3-O7-C8 -89°; hydrogen bond O6-H···N13 2.25 Å, 10.62

**N=C(CO)c1ccc([N+](=O)[O-])cc1**

1: N1-C2-C3-O4 -1°; C2-C3-O4-H17 1°; N1-C2-C5-C6 -143°; C7-C8-N9-O10 -180°; hydrogen bond O4-H···N1 1.98 Å, 0.00
2: N1-C2-C3-O4 4°; C2-C3-O4-H17 82°; N1-C2-C5-C6 171°; C7-C8-N9-O10 180°; hydrogen bond N1-H···O4 2.19 Å, 2.31

**C=C[C@H]1CCCS[C@]1(F)N(C(=O)c1ccns1)C(F)F**

1: C1-C2-C3-C4 -17°; S7-C8-N10-C11 -58°; C8-N10-C11-O12 -15°; N10-C11-C13-C14 -39°; C8-N10-C18-F19 -107°, 0.00
2: C1-C2-C3-C4 -15°; S7-C8-N10-C11 -62°; C8-N10-C11-O12 -18°; N10-C11-C13-C14 -30°; C8-N10-C18-F19 -104°, 1.97
3: C1-C2-C3-C4 27°; S7-C8-N10-C11 -165°; C8-N10-C11-O12 -18°; N10-C11-C13-C14 -25°; C8-N10-C18-F19 -84°; C2 on C3 axial; F9 on C8 equatorial; N10 on C8 axial, 4.13
4: C1-C2-C3-C4 -9°; S7-C8-N10-C11 -60°; C8-N10-C11-O12 -14°; N10-C11-C13-C14 127°; C8-N10-C18-F19 56°, 9.13
5: C1-C2-C3-C4 15°; S7-C8-N10-C11 -167°; C8-N10-C11-O12 -20°; N10-C11-C13-C14 -27°; C8-N10-C18-F19 132°, 10.29